**Vibrations of C=C(C)/C=C\N(C)COC, C8H15NO (calculated, isolated molecules, harmonic)**

Vibrational wavenumbers, cm⁻¹: 42, 62, 75, 92, 139, 178, 203, 217, 252, 278, 295, 344, 389, 453, 483, 540, 584, 687, 753, 779, 810, 896, 918, 936, 952, 982, 1029, 1061, 1071, 1090, 1138, 1153, 1182, 1212, 1252, 1274, 1300, 1329, 1410, 1420, 1438, 1440, 1460, 1476, 1480, 1488, 1490, 1497, 1499, 1503, 1517, 1524, 1677, 1690, 3002, 3013, 3024, 3029, 3074, 3089, 3090, 3104, 3125, 3128, 3138, 3143, 3146, 3158, 3233
Zero-point energy: 580 kJ/mol
Entropy at 298.15 K (vibrations below 60 cm^-1 counted as 60): 453.3 J/(mol K)
Rotational constants (GHz): 2.504, 0.704, 0.682